Proton affinities of CC(C)(C)C1COC1=O (calculated, gas phase, 298.15 K, ±2 kJ/mol)

| ion formed | atom | proton affinity (kJ/mol) |
| --- | --- | --- |
| CC(C)(C)C1COC1=[OH+] | O | 817.4 |